# Geometry and vibrations (calculated, isolated molecules, Å, at the energy minimum)

## C=C[C@H](CC(C)(C)C)C(=O)O, C9H16O2

Harmonic vibrations (cm^-1): 31, 62, 73, 100, 140, 205, 230, 248, 276, 280, 308, 320, 347, 384, 405, 413, 474, 525, 606, 640, 677, 762, 782, 838, 930, 939, 942, 952, 957, 962, 984, 1022, 1042, 1072, 1096, 1142, 1149, 1211, 1244, 1281, 1292, 1299, 1318, 1338, 1383, 1402, 1405, 1419, 1432, 1458, 1481, 1488, 1493, 1496, 1515, 1517, 1528, 1689, 1812, 3023, 3025, 3028, 3032, 3077, 3096, 3098, 3099, 3103, 3105, 3108, 3112, 3146, 3160, 3240, 3761
Zero-point energy: 622 kJ/mol
Entropy at 298.15 K (vibrations below 60 cm^-1 counted as 60): 464.5 J/(mol K)
Rotational constants (GHz): 1.419, 0.780, 0.637

27
C9H16O2
C -2.81 2.05 -0.78
C -1.53 2.04 -0.43
C -0.61 0.87 -0.63
C -0.03 0.42 0.72
C 0.60 -0.98 0.77
C 1.74 -1.13 -0.25
C 1.17 -1.18 2.17
C -0.45 -2.06 0.51
C 0.48 1.32 -1.57
O 1.40 2.03 -1.28
O 0.27 0.88 -2.83
H -3.27 1.19 -1.24
H -3.44 2.91 -0.60
H -1.08 2.91 0.04
H -1.17 0.06 -1.10
H -0.83 0.45 1.46
H 0.71 1.16 1.02
H 2.48 -0.35 -0.12
H 1.37 -1.08 -1.28
H 2.23 -2.10 -0.12
H 1.94 -0.44 2.38
H 0.39 -1.08 2.92
H 1.62 -2.17 2.27
H -1.28 -1.97 1.22
H -0.01 -3.05 0.62
H -0.86 -1.99 -0.50
H 0.98 1.27 -3.37

## C[C@H](C[C@@H](C)[C@@H](C(=O)C(N)=O)[C@H](C)c1nnc[nH]1)[C@H]1CCNC1, C16H27N5O2

Harmonic vibrations (cm^-1): 16, 27, 37, 44, 52, 57, 61, 81, 88, 97, 122, 141, 166, 187, 214, 220, 229, 242, 245, 257, 262, 274, 293, 328, 338, 342, 360, 407, 418, 435, 468, 486, 494, 534, 548, 594, 608, 633, 652, 661, 678, 711, 752, 786, 806, 837, 849, 855, 866, 875, 883, 912, 930, 955, 958, 963, 969, 984, 1013, 1017, 1029, 1030, 1038, 1042, 1063, 1077, 1081, 1093, 1108, 1110, 1113, 1128, 1147, 1167, 1182, 1196, 1213, 1242, 1244, 1267, 1272, 1283, 1294, 1296, 1310, 1320, 1336, 1342, 1348, 1350, 1364, 1374, 1378, 1385, 1397, 1410, 1415, 1416, 1426, 1431, 1438, 1465, 1490, 1496, 1497, 1500, 1504, 1508, 1513, 1516, 1516, 1522, 1533, 1589, 1602, 1755, 1776, 2995, 3004, 3014, 3017, 3019, 3027, 3032, 3039, 3043, 3050, 3054, 3096, 3097, 3098, 3098, 3107, 3113, 3114, 3114, 3118, 3123, 3140, 3274, 3497, 3597, 3668, 3740
Zero-point energy: 1140 kJ/mol
Entropy at 298.15 K (vibrations below 60 cm^-1 counted as 60): 688.6 J/(mol K)
Rotational constants (GHz): 0.349, 0.174, 0.131

50
C16H27N5O2
C 1.02 0.79 2.60
C -0.20 0.23 1.88
C -0.02 0.31 0.36
C 0.88 -0.79 -0.21
C 0.15 -2.14 -0.26
C 1.48 -0.41 -1.59
C 2.71 -1.26 -1.74
O 2.77 -2.31 -2.35
C 3.96 -0.76 -0.98
N 4.97 -1.66 -0.99
O 3.99 0.33 -0.45
C 0.56 -0.57 -2.81
C 1.27 -0.13 -4.10
C -0.71 0.17 -2.64
N -1.90 -0.35 -2.46
N -2.80 0.69 -2.29
C -2.12 1.80 -2.38
N -0.81 1.54 -2.61
C -1.47 0.97 2.30
C -2.78 0.35 1.74
C -3.70 0.18 2.97
N -3.16 1.05 4.03
C -1.72 0.97 3.83
H 0.96 0.63 3.68
H 1.94 0.32 2.25
H 1.11 1.86 2.42
H -0.34 -0.82 2.16
H 0.41 1.29 0.13
H -1.00 0.27 -0.13
H 1.73 -0.89 0.47
H -0.76 -2.07 -0.85
H 0.78 -2.92 -0.69
H -0.13 -2.45 0.75
H 1.82 0.62 -1.52
H 4.85 -2.51 -1.51
H 5.84 -1.43 -0.56
H 0.29 -1.62 -2.91
H 0.59 -0.20 -4.95
H 2.14 -0.75 -4.30
H 1.60 0.91 -4.02
H -2.53 2.79 -2.31
H -0.06 2.20 -2.71
H -1.39 2.01 1.97
H -3.23 0.99 0.99
H -2.59 -0.61 1.26
H -4.74 0.43 2.77
H -3.66 -0.84 3.34
H -3.46 2.00 3.85
H -1.21 1.78 4.35
H -1.36 0.03 4.25